**Proton affinities (calculated, gas phase, 298.15 K, from a machine-learned potential, ±0.5 kcal/mol)**

**CN(C)COC(=O)C(N)Cl**

ion formed	atom	proton affinity (kcal/mol)
C[NH+](C)COC(=O)C(N)Cl	N	222.4

**C=CCC(C=C)OC(=O)CSC**

ion formed	atom	proton affinity (kcal/mol)
C=CCC(C=C)OC(=[OH+])CSC	O	208.0
C=CCC(C=C)OC(=O)C[SH+]C	S	204.4
C=CCC(C=C)[OH+]C(=O)CSC	O	192.8